Proton affinities, computed (gas phase, 298.15 K, machine-learned potential, ±2 kJ/mol):

**CN(C)CN(C)C(=O)CC(C)(C)C**

| ion formed | atom | proton affinity (kJ/mol) |
| --- | --- | --- |
| CN(C[NH+](C)C)C(=O)CC(C)(C)C | N | 987.8 |
| CN(C)CN(C)C(=[OH+])CC(C)(C)C | O | 971.0 |

**Cc1cc(Cl)no1**

| ion formed | atom | proton affinity (kJ/mol) |
| --- | --- | --- |
| Cc1cc(Cl)[nH+]o1 | N | 853.1 |